**Bond lengths and angles (calculated, gas phase, atoms numbered as in the SMILES, hydrogens last)**

CS(=O)(=O)CC(=O)SCc1ccncc1

bond: length (Å)
C1-S2: 1.763
S2=O3: 1.432
S2=O4: 1.431
S2-C5: 1.798
C5-C6: 1.509
C6=O7: 1.209
C6-S8: 1.759
S8-C9: 1.810
C9-C10: 1.505
C10:C11: 1.390
C11:C12: 1.390
C12:N13: 1.335
N13:C14: 1.336
C14:C15: 1.389
C15:C10: 1.392

angle: value (degrees)
C1-S2-O3: 108.3
C1-S2-O4: 108.8
C1-S2-C5: 104.3
O3-S2-O4: 120.4
O3-S2-C5: 107.8
O4-S2-C5: 106.0
S2-C5-C6: 111.5
C5-C6-O7: 121.8
C5-C6-S8: 114.4
O7-C6-S8: 123.7
C6-S8-C9: 97.7
S8-C9-C10: 112.4
C9-C10-C11: 120.5
C9-C10-C15: 121.9

O=C1OC[C@H](c2ccc(Cl)cc2)[C@@H]1CCl

bond: length (Å)
O1=C2: 1.195
C2-O3: 1.353
O3-C4: 1.441
C4-C5: 1.530
C5-C6: 1.510
C6:C7: 1.397
C7:C8: 1.390
C8:C9: 1.388
C9-Cl10: 1.730
C9:C11: 1.388
C11:C12: 1.389
C5-C13: 1.539
C13-C14: 1.508
C14-Cl15: 1.787
C13-C2: 1.520
C12:C6: 1.394

angle: value (degrees)
O1-C2-O3: 122.9
O1-C2-C13: 128.0
O3-C2-C13: 109.1
C2-O3-C4: 110.0
O3-C4-C5: 106.0
C4-C5-C6: 113.6
C4-C5-C13: 99.7
C6-C5-C13: 113.2
C5-C6-C7: 122.0
C5-C6-C12: 119.4
C7-C6-C12: 118.5
C6-C7-C8: 120.9
C7-C8-C9: 119.3
C8-C9-Cl10: 119.5

CCc1cc(CC#N)c(F)c(COC(F)(F)F)n1

bond: length (Å)
C1-C2: 1.527
C2-C3: 1.501
C3:C4: 1.396
C4:C5: 1.388
C5-C6: 1.508
C6-C7: 1.460
C7#N8: 1.155
C5:C9: 1.384
C9-F10: 1.342
C9:C11: 1.385
C11-C12: 1.496
C12-O13: 1.441
O13-C14: 1.339
C14-F15: 1.338
C14-F16: 1.338
C14-F17: 1.319
C11:N18: 1.334
N18:C3: 1.337

angle: value (degrees)
C1-C2-C3: 111.3
C2-C3-C4: 121.4
C2-C3-N18: 116.5
C4-C3-N18: 122.1
C3-C4-C5: 119.9
C4-C5-C6: 124.6
C4-C5-C9: 116.5
C6-C5-C9: 119.0
C5-C6-C7: 112.7
C6-C7-N8: 178.7
C5-C9-F10: 119.0
C5-C9-C11: 121.4
F10-C9-C11: 119.6
C9-C11-C12: 120.8

O=NOCCO

bond: length (Å)
O1=N2: 1.169
N2-O3: 1.426
O3-C4: 1.433
C4-C5: 1.510
C5-O6: 1.412

angle: value (degrees)
O1-N2-O3: 110.8
N2-O3-C4: 110.1
O3-C4-C5: 108.4
C4-C5-O6: 111.9